# Computed enthalpies of isomers (isolated molecules, 298.15 K)

## C9H14 (±0.19 kcal/mol)

isomer: ΔH relative to the lowest isomer listed (kcal/mol)
- C#CC[C@@H]1CC[C@@H]1CC: 1.4
- C#CC[C@@H]1CC[C@H]1CC: 0.0

## C6H8F2N2O2 (±0.5 kcal/mol)

- NC[C@@H]1C(=O)NC(=O)[C@H]1C(F)F: 0.0
- CC(=O)NCC(=O)/N=C/C(F)F: 27.6
- N#C[C@@](N)(CCC(=O)O)C(F)F: 17.6
- CC(=O)N[C@@H]1NC(=O)[C@@H]1C(F)F: 18.4
- N#C[C@@](N)(CC(=O)O)CC(F)F: 16.2
- C=C[C@@H](N/C=C/C(F)F)[N+](=O)[O-]: 113.1

## C7H11NO2 (±0.2 kcal/mol)

- N#CC[C@@H](O)[C@@H](O)C1CC1: 0.0
- N#CC[C@@H](O)[C@H](O)C1CC1: 0.1

## C11H13F (±0.2 kcal/mol)

- FC/C=C/CCc1ccccc1: 0.0
- FC/C=C\CCc1ccccc1: 0.2

## C10H17NO6S (±0.3 kcal/mol)

- COC(=O)[C@@H]1[C@H](C(=O)OC)CCC[C@@H]1S(N)(=O)=O: 1.6
- COC(=O)[C@@H]1[C@@H](C(=O)OC)CCC[C@H]1S(N)(=O)=O: 0.0
- COC(=O)[C@@H]1[C@@H](C(=O)OC)CCC[C@@H]1S(N)(=O)=O: 1.2
- COC(=O)[C@H]1[C@@H](C(=O)OC)CCC[C@@H]1S(N)(=O)=O: 1.4

## C10H16O2 (±0.2 kcal/mol)

- CC(=O)CC(=O)/C=C/CC(C)C: 0.0
- CC(=O)CC(=O)/C=C\CC(C)C: 3.1

## C4H6ClNO2 (±0.4 kcal/mol)

- N[C@@H](O)/C=C/C(=O)Cl: 3.8
- O=[N+]([O-])[C@@H]1C[C@H]1CCl: 73.4
- O/N=C(\CCl)[C@@H]1CO1: 60.4
- C/N=C(/CCl)C(=O)O: 0.0

## C7H5F3O3S (±0.6 kcal/mol)

- COC(=O)c1csc(OC(F)(F)F)c1: 0.0
- COC(=O)c1ccsc1OC(F)(F)F: 2.0
- CC(=O)Oc1oc(S)cc1C(F)(F)F: 7.0